Computed vibrations (gas phase, harmonic):

CSCN(C)C(=O)COC(C)=O, C7H13NO3S

Vibrational wavenumbers, cm⁻¹: 41, 59, 64, 74, 88, 98, 133, 138, 172, 187, 226, 260, 313, 329, 344, 407, 453, 518, 573, 597, 628, 687, 707, 758, 834, 865, 884, 976, 979, 1012, 1037, 1050, 1071, 1112, 1145, 1151, 1224, 1275, 1300, 1318, 1338, 1368, 1385, 1411, 1450, 1460, 1474, 1474, 1480, 1482, 1487, 1492, 1506, 1529, 1743, 1803, 3041, 3050, 3067, 3071, 3077, 3117, 3136, 3144, 3144, 3145, 3151, 3156, 3183
Zero-point energy: 127.9 kcal/mol
Entropy at 298.15 K (vibrations below 60 cm^-1 counted as 60): 507.7 J/(mol K)
Rotational constants (GHz): 1.439, 0.490, 0.426

C[C@](O)(C#N)COc1ccccc1, C10H11NO2

Vibrational wavenumbers, cm⁻¹: 33, 43, 93, 125, 175, 187, 228, 244, 257, 295, 404, 414, 422, 448, 477, 512, 563, 587, 622, 642, 701, 746, 764, 830, 848, 900, 930, 967, 978, 999, 1016, 1033, 1046, 1093, 1104, 1127, 1172, 1195, 1204, 1244, 1280, 1302, 1331, 1360, 1371, 1420, 1430, 1491, 1493, 1506, 1506, 1535, 1640, 1653, 2287, 3023, 3059, 3082, 3147, 3156, 3187, 3194, 3206, 3213, 3218, 3793
Zero-point energy: 120.9 kcal/mol
Entropy at 298.15 K (vibrations below 60 cm^-1 counted as 60): 456.3 J/(mol K)
Rotational constants (GHz): 1.902, 0.395, 0.370